Calculated geometry (isolated molecules, Å, at the energy minimum)

**FC(F)c1cc(S)n[nH]1, C4H4F2N2S**

Rotational constants (GHz): 4.310, 0.663, 0.610

13
C4H4F2N2S
F 2.0917 -0.1496 1.9371
C 1.7180 -0.8327 0.8212
F 1.4711 -2.1103 1.2107
C 0.4999 -0.2077 0.2447
C -0.0127 -0.2369 -1.0319
C -1.2075 0.5081 -0.9373
S -2.3236 0.8315 -2.2456
N -1.4115 0.9653 0.2941
N -0.3589 0.5087 0.9967
H 2.5551 -0.8497 0.1271
H 0.4007 -0.7254 -1.8956
H -3.1613 1.5450 -1.4863
H -0.2611 0.7537 1.9650

**[SiH3]c1ccc([SiH3])s1, C4H8SSi2**

Rotational constants (GHz): 4.647, 0.767, 0.668

15
C4H8SSi2
Si -1.3514 2.4697 1.3146
C -0.5677 0.9386 0.6223
C -0.4110 -0.2703 1.2620
C 0.2349 -1.2495 0.4657
C 0.5767 -0.7966 -0.7887
Si 1.4345 -1.7602 -2.1204
S 0.0890 0.8405 -0.9611
H -1.8118 2.1443 2.6768
H -2.4966 2.8924 0.4873
H -0.3796 3.5775 1.3681
H -0.7505 -0.4463 2.2726
H 0.4424 -2.2554 0.8010
H 1.6607 -3.1185 -1.5939
H 0.6049 -1.8272 -3.3375
H 2.7257 -1.1390 -2.4688

**O[C@H](C1CC1)[C@]12CCCCN[C@@H]1CC2, C12H21NO**

Rotational constants (GHz): 1.127, 0.532, 0.485

35
C12H21NO
O 0.6424 0.8032 1.5689
C 0.9734 0.6784 0.1941
C 1.2294 2.0540 -0.3550
C 2.3882 2.2782 -1.2890
C 2.4513 2.7768 0.1265
C -0.1217 -0.0853 -0.5752
C -1.4778 0.6284 -0.4941
C -2.5672 -0.1525 0.2556
C -2.2003 -0.6200 1.6739
C -1.4395 -1.9435 1.7882
N -0.0811 -1.8995 1.2299
C -0.1512 -1.5790 -0.1851
C 0.9662 -1.8567 -1.1982
C 0.4758 -0.5756 -1.9269
H 0.5245 -0.1136 1.8645
H 1.9156 0.1220 0.1077
H 0.3550 2.6668 -0.5234
H 2.2684 3.0009 -2.0819
H 2.9998 1.4245 -1.5430
H 2.3781 3.8392 0.2975
H 3.0842 2.2448 0.8211
H -1.8400 0.8550 -1.5000
H -1.3563 1.5836 0.0175
H -2.8999 -1.0114 -0.3332
H -3.4359 0.5043 0.3335
H -1.6483 0.1709 2.1831
H -3.1296 -0.7661 2.2289
H -2.0357 -2.7219 1.2898
H -1.3593 -2.2130 2.8417
H 0.3627 -2.8001 1.3625
H -1.0617 -2.0106 -0.6219
H 0.9211 -2.8017 -1.7348
H 1.9611 -1.7280 -0.7782
H 1.2189 0.0591 -2.4016
H -0.3105 -0.8115 -2.6434

**O[C@H](C1CC1)[C@@]12CCCCN[C@H]1CC2, C12H21NO**

Rotational constants (GHz): 1.074, 0.558, 0.511

35
C12H21NO
O -0.2574 1.1361 -1.6304
C 0.5593 0.3197 -0.8067
C 1.5230 -0.4292 -1.6963
C 2.1885 0.2898 -2.8335
C 1.1607 -0.7728 -3.1124
C -0.2542 -0.6235 0.1012
C 0.5935 -1.1638 1.2456
C 1.0532 -0.0838 2.2335
C -0.0253 0.8609 2.7852
C -0.5882 1.8948 1.7994
N -1.5952 1.4283 0.8205
C -1.5753 -0.0097 0.6227
C -2.3410 -0.6589 -0.5408
C -1.1368 -1.6211 -0.7022
H -0.8447 1.6084 -1.0187
H 1.1588 0.9696 -0.1600
H 2.1359 -1.1510 -1.1733
H 3.2247 0.0673 -3.0374
H 1.8831 1.3107 -3.0041
H 0.2005 -0.4325 -3.4671
H 1.4983 -1.7210 -3.5029
H -0.0109 -1.8993 1.7845
H 1.4698 -1.7011 0.8738
H 1.8352 0.5285 1.7781
H 1.5262 -0.5858 3.0800
H -0.8360 0.2938 3.2490
H 0.4379 1.4346 3.5911
H 0.2521 2.3326 1.2541
H -1.0414 2.7090 2.3651
H -2.5163 1.7071 1.1307
H -1.8417 -0.5512 1.5382
H -3.3086 -1.0961 -0.3025
H -2.4305 0.0063 -1.3943
H -0.8185 -1.8440 -1.7157
H -1.2788 -2.5529 -0.1546

**O[C@H](C1CC1)[C@@]12CCCCN[C@@H]1CC2, C12H21NO**

Rotational constants (GHz): 1.004, 0.570, 0.457

35
C12H21NO
O -0.1335 2.4756 -0.1764
C -0.5841 1.1784 0.2196
C -1.2629 1.2578 1.5603
C -2.4644 0.4119 1.8598
C -2.6296 1.8890 1.6339
C 0.6341 0.2587 0.2286
C 0.2714 -1.1838 0.5665
C -0.7148 -1.8783 -0.3780
C -0.1431 -2.3108 -1.7246
C 0.5116 -1.2048 -2.5479
N 1.7455 -0.6860 -1.9703
C 1.5859 0.3888 -1.0198
C 2.7774 0.5822 -0.0692
C 1.8015 0.7817 1.1097
H -0.8351 3.0935 0.0406
H -1.3136 0.8220 -0.5189
H -0.5976 1.4651 2.3890
H -2.8178 -0.2510 1.0844
H -2.5803 0.0363 2.8649
H -3.0887 2.1957 0.7038
H -2.8611 2.5127 2.4833
H 1.1952 -1.7709 0.6076
H -0.1372 -1.1990 1.5798
H -1.5791 -1.2349 -0.5528
H -1.1029 -2.7655 0.1278
H 0.6059 -3.0936 -1.5630
H -0.9406 -2.7690 -2.3158
H -0.1771 -0.3662 -2.6804
H 0.7265 -1.5938 -3.5455
H 2.2645 -1.4445 -1.5472
H 1.3480 1.3046 -1.5582
H 3.3587 -0.3362 0.0239
H 3.4554 1.4007 -0.2964
H 2.0031 0.2033 2.0111
H 1.6788 1.8301 1.3697

**CC(C)(C)c1ncccc1S(C)(=O)=O, C10H15NO2S**

Rotational constants (GHz): 0.823, 0.625, 0.423

29
C10H15NO2S
C -1.5707 1.3428 1.8216
C -0.5073 0.3649 1.3114
C -1.1173 -1.0373 1.4051
C 0.7147 0.4882 2.2328
C -0.0903 0.7515 -0.1157
N -0.5181 1.9675 -0.4812
C -0.2055 2.4860 -1.6663
C 0.5769 1.8321 -2.5992
C 1.0417 0.5750 -2.2590
C 0.7165 0.0137 -1.0234
S 1.4220 -1.6246 -0.8392
C 0.1251 -2.7007 -1.3729
O 1.7252 -1.9097 0.5302
O 2.4663 -1.7334 -1.8161
H -2.4582 1.3349 1.1903
H -1.8565 1.0352 2.8280
H -1.1985 2.3620 1.8584
H -0.3843 -1.8235 1.2632
H -1.5370 -1.1645 2.4031
H -1.9349 -1.1535 0.6906
H 1.0960 1.5096 2.2095
H 0.4120 0.2648 3.2568
H 1.5090 -0.1956 1.9506
H -0.6022 3.4737 -1.8650
H 0.8198 2.2848 -3.5485
H 1.6742 0.0159 -2.9318
H 0.5347 -3.7058 -1.2926
H -0.7435 -2.5874 -0.7336
H -0.1098 -2.4669 -2.4072